Enthalpies of homolysis of COC(=O)c1cccc(C(=O)NCBr)c1 (computed, isolated molecules, 298.15 K, from a machine-learned potential, ±3 kJ/mol)

{"bond": "C-H", "radicals_formed": "COC(=O)c1[c]ccc(C(=O)NCBr)c1 + [H]", "enthalpy_of_homolysis_kj_per_mol": 477.4}
{"bond": "C-H", "radicals_formed": "COC(=O)c1c[c]cc(C(=O)NCBr)c1 + [H]", "enthalpy_of_homolysis_kj_per_mol": 474.0}
{"bond": "C-H", "radicals_formed": "COC(=O)c1cc[c]c(C(=O)NCBr)c1 + [H]", "enthalpy_of_homolysis_kj_per_mol": 468.6}
{"bond": "C-H", "radicals_formed": "COC(=O)c1[c]c(C(=O)NCBr)ccc1 + [H]", "enthalpy_of_homolysis_kj_per_mol": 467.3}
{"bond": "C-C", "radicals_formed": "CO[C]=O + O=C(NCBr)c1c[c]ccc1", "enthalpy_of_homolysis_kj_per_mol": 452.5}
{"bond": "N-H", "radicals_formed": "COC(=O)c1cccc(C(=O)[N]CBr)c1 + [H]", "enthalpy_of_homolysis_kj_per_mol": 449.3}
{"bond": "C-C", "radicals_formed": "COC(=O)c1c[c]ccc1 + O=[C]NCBr", "enthalpy_of_homolysis_kj_per_mol": 430.2}
{"bond": "C-O", "radicals_formed": "C[O] + O=[C]c1cccc(C(=O)NCBr)c1", "enthalpy_of_homolysis_kj_per_mol": 422.8}
{"bond": "C-H", "radicals_formed": "[CH2]OC(=O)c1cccc(C(=O)NCBr)c1 + [H]", "enthalpy_of_homolysis_kj_per_mol": 414.8}
{"bond": "C-N", "radicals_formed": "COC(=O)c1cccc([C]=O)c1 + [NH]CBr", "enthalpy_of_homolysis_kj_per_mol": 403.5}
{"bond": "C-H", "radicals_formed": "COC(=O)c1cccc(C(=O)N[CH]Br)c1 + [H]", "enthalpy_of_homolysis_kj_per_mol": 399.2}
{"bond": "C-N", "radicals_formed": "COC(=O)c1cccc(C([NH])=O)c1 + [CH2]Br", "enthalpy_of_homolysis_kj_per_mol": 396.2}
{"bond": "C-O", "radicals_formed": "[CH3] + [O]C(=O)c1cccc(C(=O)NCBr)c1", "enthalpy_of_homolysis_kj_per_mol": 369.6}
{"bond": "C-Br", "radicals_formed": "[CH2]NC(=O)c1cccc(C(=O)OC)c1 + [Br]", "enthalpy_of_homolysis_kj_per_mol": 266.2}